Reaction enthalpies from bond strengths (calculated, isolated molecules, 298.15 K, bond dissociation enthalpies in kJ/mol, ±2 kJ/mol)

CCC1C=C1Cl + S (hydrogen sulfide) → CS (methanethiol) + CC1C=C1Cl: ΔH 19.8 kJ/mol
  broken: C-C in CCC1C=C1Cl 357.9, S-H in S (hydrogen sulfide) 380.5
  formed: C-S in CS (methanethiol) 311.1, C-H in CC1C=C1Cl 407.5

COCC=CNC(C)=O + OO (hydrogen peroxide) → CC(=O)NO + COCC=CO: ΔH -84.4 kJ/mol
  broken: N-C in COCC=CNC(C)=O 470.4, O-O in OO (hydrogen peroxide) 209.5
  formed: N-O in CC(=O)NO 294.1, C-O in COCC=CO 470.2

NC(=O)COc1cccc(C(=O)O)c1 + F (hydrogen fluoride) → O=C(O)c1cccc(F)c1 + NC(=O)CO: ΔH 22.9 kJ/mol
  broken: C-O in NC(=O)COc1cccc(C(=O)O)c1 423.1, F-H in F (hydrogen fluoride) 570.3
  formed: C-F in O=C(O)c1cccc(F)c1 528.3, O-H in NC(=O)CO 442.2

CC(=O)NCCc1cccc(Br)c1 + S (hydrogen sulfide) → CC(=O)S + NCCc1cccc(Br)c1: ΔH 58.2 kJ/mol
  broken: C-N in CC(=O)NCCc1cccc(Br)c1 408.0, S-H in S (hydrogen sulfide) 380.5
  formed: C-S in CC(=O)S 310.1, N-H in NCCc1cccc(Br)c1 420.2